Calculated acidities of C=CC1CC(C(C)C)C(=O)O1 (isolated molecules, 298.15 K, ±0.5 kcal/mol)

| ion formed | atom | deprotonation enthalpy (kcal/mol) |
| --- | --- | --- |
| C=CC1C[C-](C(C)C)C(=O)O1 | C | 366.2 |